Isomers, computed (gas phase, 298.15 K):

C5H5FN2 (±0.4 kcal/mol)

isomer	enthalpy above the lowest of these (kcal/mol)
Nc1cccc(F)n1	0.0
Nc1ccnc(F)c1	3.5
Nc1cc(F)ccn1	4.7
Nc1cccnc1F	6.7
Nc1ncccc1F	6.9
Nc1ccncc1F	11.2
Nc1cnccc1F	12.3
Nc1cncc(F)c1	13.4
N#CCC[C@H](F)C#N	26.2
C=Cc1cc(F)n[nH]1	36.3
C=Cc1cc(F)[nH]n1	39.0
C#CC[C@](N)(F)C#N	55.3

C8H8N2O2 (±0.5 kcal/mol)

isomer	enthalpy above the lowest of these (kcal/mol)
C=CCc1ccnc(C(=O)O)n1	0.0
CC(=O)Cc1ccnc(C=O)n1	5.1
CC(=O)c1ccnc([C@H]2CO2)n1	25.5
CC(=O)c1nccc([C@H]2CO2)n1	28.0
C#CCc1cc(OC(C)=O)n[nH]1	41.7
C#CCc1cc(OC(C)=O)[nH]n1	42.5

C12H12N4OS2 (±0.8 kcal/mol)

isomer	enthalpy above the lowest of these (kcal/mol)
O=C(Nc1ncsn1)c1cccc2c1SCNCC2	0.0
NCc1ncc2c(n1)[C@H](SC(=O)c1cccs1)CN2	11.5
CS[C@H](Sc1ncc(C(N)=O)nn1)c1ccccc1	19.0

C11H11F3N2O2 (±0.8 kcal/mol)

isomer	enthalpy above the lowest of these (kcal/mol)
CC(=O)NCNC(=O)c1cccc(C(F)(F)F)c1	0.0
CC(=O)NCC(=O)Nc1cccc(C(F)(F)F)c1	0.4
CC(=O)Nc1cccc(C(=O)NCC(F)(F)F)c1	0.5
CC(=O)Nc1cccc(NC(=O)CC(F)(F)F)c1	0.8
CC(=O)N[C@H](NC(=O)c1ccccc1)C(F)(F)F	2.6

C8H13ClN2O (±0.2 kcal/mol)

isomer	enthalpy above the lowest of these (kcal/mol)
CC(C)[C@H]1CNCO[C@]1(Cl)C#N	0.0
CC(C)[C@H]1CNCO[C@@]1(Cl)C#N	1.0

C11H18O3 (±0.2 kcal/mol)

isomer	enthalpy above the lowest of these (kcal/mol)
CC(C)(C)[C@H]1C[C@H](C(=O)O)CCC1=O	0.0
CC(C)(C)[C@H]1C[C@@H](C(=O)O)CCC1=O	0.4

C6H8FNOS (±0.2 kcal/mol)

isomer	enthalpy above the lowest of these (kcal/mol)
C#C[C@H]1C[C@@](F)(NO)[C@H]1S	0.0
C#C[C@H]1C[C@@](F)(NO)[C@@H]1S	0.7
C#C[C@H]1C[C@](F)(NO)[C@@H]1S	0.7
C#C[C@H]1C[C@](F)(NO)[C@H]1S	2.2

C7H13N (±0.4 kcal/mol)

isomer	enthalpy above the lowest of these (kcal/mol)
C=CC/C=N/CCC	0.0
C=CC/N=C/CCC	0.7
C=CC/C=C/CCN	3.5
CC/N=C/CC1CC1	6.1
CC#CCCCCN	11.8
C#CCCCCCN	15.7